Conformers (calculated, gas phase, atoms numbered as in the SMILES, hydrogens last, ±0.4 kJ/mol)

CC#C[C@@](N)(C#N)CCC

conformer  shape                                                    ΔE (kJ/mol)
1          C3-C4-N5-H14 174°; C3-C4-C8-C9 -61°; C4-C8-C9-C10 180°   0.00
2          C3-C4-N5-H14 169°; C3-C4-C8-C9 179°; C4-C8-C9-C10 177°   1.49
3          C3-C4-N5-H14 58°; C3-C4-C8-C9 -176°; C4-C8-C9-C10 -179°  4.31
4          C3-C4-N5-H14 175°; C3-C4-C8-C9 -48°; C4-C8-C9-C10 -66°   7.36
5          C3-C4-N5-H14 -56°; C3-C4-C8-C9 -60°; C4-C8-C9-C10 179°   8.40

C#CCOC(=S)C[N+](=O)[O-]

conformer  shape                                                                ΔE (kJ/mol)
1          C2-C3-O4-C5 179°; C3-O4-C5-S6 4°; O4-C5-C7-N8 51°; C5-C7-N8-O9 47°   0.00
2          C2-C3-O4-C5 -81°; C3-O4-C5-S6 1°; O4-C5-C7-N8 46°; C5-C7-N8-O9 54°   0.20
3          C2-C3-O4-C5 77°; C3-O4-C5-S6 5°; O4-C5-C7-N8 49°; C5-C7-N8-O9 53°    1.64
4          C2-C3-O4-C5 77°; C3-O4-C5-S6 4°; O4-C5-C7-N8 33°; C5-C7-N8-O9 -110°  1.75